Electron affinities of radicals (computed, gas phase, 298.15 K, machine-learned potential, ±2 kJ/mol)

| radical | anion | electron affinity (kJ/mol) |
| --- | --- | --- |
| CC(C)[C]1C(=O)NC1F | CC(C)[C-]1C(=O)NC1F | 196 |
| CC(C)C1C(=O)[N]C1F | CC(C)C1C(=O)[N-]C1F | 316 |